Bonds broken and formed, calculated (gas phase, 298.15 K, bond dissociation enthalpies in kcal/mol, from a machine-learned potential, ±0.6 kcal/mol)

C=CC=CC(=O)c1ccc(C)cc1 + hydrogen fluoride (F) → fluoromethane (CF) + C=CC=CC(=O)c1ccccc1
Broken: C-C in C=CC=CC(=O)c1ccc(C)cc1 103.8, F-H in hydrogen fluoride (F) 136.3
Formed: C-F in fluoromethane (CF) 110.3, C-H in C=CC=CC(=O)c1ccccc1 112.8
ΔH = 240.1 - 223.1 = 17.0 kcal/mol

C=CC=CC(=O)c1ccncc1 + ammonia (N) → C=CC=C(N)C(=O)c1ccncc1 + hydrogen ([H][H])
Broken: C-H in C=CC=CC(=O)c1ccncc1 109.0, N-H in ammonia (N) 107.2
Formed: C-N in C=CC=C(N)C(=O)c1ccncc1 102.3, H-H in hydrogen ([H][H]) 104.1
ΔH = 216.2 - 206.4 = 9.8 kcal/mol